# Conformers, computed (isolated molecules, atoms numbered as in the SMILES, hydrogens last, machine-learned potential, ±0.004 eV)

## C[C@@H](CC(C)(C)C)C(N)=O

conformer: shape | energy above the lowest (eV)
1: C1-C2-C3-C4 -163°; C2-C3-C4-C5 -58°; C1-C2-C8-N9 99°; C2-C8-N9-H26 -3° | 0.000
2: C1-C2-C3-C4 -165°; C2-C3-C4-C5 -62°; C1-C2-C8-N9 -69°; C2-C8-N9-H26 9° | 0.063
3: C1-C2-C3-C4 -104°; C2-C3-C4-C5 56°; C1-C2-C8-N9 154°; C2-C8-N9-H26 169° | 0.071
4: C1-C2-C3-C4 -106°; C2-C3-C4-C5 -66°; C1-C2-C8-N9 92°; C2-C8-N9-H26 -174° | 0.095

## C[C@@H](CC(C)(C)C)N(C)C

1: C1-C2-C3-C4 -175°; C2-C3-C4-C5 -80°; C1-C2-N8-C9 72° | 0.000
2: C1-C2-C3-C4 -101°; C2-C3-C4-C5 175°; C1-C2-N8-C9 167° | 0.056
3: C1-C2-C3-C4 -67°; C2-C3-C4-C5 -162°; C1-C2-N8-C9 -70° | 0.098
4: C1-C2-C3-C4 -76°; C2-C3-C4-C5 73°; C1-C2-N8-C9 71° | 0.102
5: C1-C2-C3-C4 74°; C2-C3-C4-C5 75°; C1-C2-N8-C9 166° | 0.153